Computed proton affinities (isolated molecules, 298.15 K, from a machine-learned potential, ±0.5 kcal/mol):

COC(CCCl)(OC)S(C)(=O)=O

| ion formed | atom | proton affinity (kcal/mol) |
| --- | --- | --- |
| COC(CCCl)(OC)S(C)(=O)=[OH+] | O | 203.5 |
| COC(CCCl)([OH+]C)S(C)(=O)=O | O | 192.3 |

COC(CCCl)OC

| ion formed | atom | proton affinity (kcal/mol) |
| --- | --- | --- |
| COC(CCCl)[OH+]C | O | 201.4 |

COC(CCF)(OC)c1ccccc1

| ion formed | atom | proton affinity (kcal/mol) |
| --- | --- | --- |
| COC(CCF)([OH+]C)c1ccccc1 | O | 206.1 |

COC(CCF)OC

| ion formed | atom | proton affinity (kcal/mol) |
| --- | --- | --- |
| COC(CCF)[OH+]C | O | 202.7 |